## Electron affinities of radicals, calculated (isolated molecules, 298.15 K, machine-learned potential, ±2 kJ/mol)

| radical | anion | electron affinity (kJ/mol) |
| --- | --- | --- |
| [NH]c1ccc(C(N)=O)s1 | [NH-]c1ccc(C(N)=O)s1 | 209 |
| O=C[CH]N=CCC=O | O=C[CH-]N=CCC=O | 230 |
| O=C[CH]C=NCC=O | O=C[CH-]C=NCC=O | 268 |
| [NH]C(=O)c1ccc(N)s1 | [NH-]C(=O)c1ccc(N)s1 | 286 |